# Conformers, computed (gas phase, atoms numbered as in the SMILES, hydrogens last, ±0.1 kcal/mol)

## S[C@H]1CCC[C@H](/C=N/[C@@H]2CCO[C@@H]3CCC[C@H]3O2)N1

conformer	shape	energy above the lowest (kcal/mol)
1	H20-S1-C2-C3 -175°; C5-C6-C7-N8 -101°; C7-N8-C9-C10 144°; S1 on C2 axial; C7 on C6 equatorial	0.00
2	H20-S1-C2-C3 -180°; C5-C6-C7-N8 9°; C7-N8-C9-C10 -121°; S1 on C2 equatorial; C7 on C6 axial	0.02
3	H20-S1-C2-C3 -178°; C5-C6-C7-N8 2°; C7-N8-C9-C10 142°; S1 on C2 axial; C7 on C6 equatorial	0.60
4	H20-S1-C2-C3 -175°; C5-C6-C7-N8 -106°; C7-N8-C9-C10 -114°; S1 on C2 axial; C7 on C6 equatorial	1.01
5	H20-S1-C2-C3 -56°; C5-C6-C7-N8 122°; C7-N8-C9-C10 -104°	2.32

## S[C@H]1CCC[C@H](/C=N\[C@H]2CCO[C@@H]3CCC[C@H]3O2)N1

conformer	shape	energy above the lowest (kcal/mol)
1	H20-S1-C2-C3 -65°; C5-C6-C7-N8 104°; C7-N8-C9-C10 -180°; S1 on C2 equatorial; C7 on C6 axial	0.00
2	H20-S1-C2-C3 85°; C5-C6-C7-N8 88°; C7-N8-C9-C10 -134°; S1 on C2 equatorial; C7 on C6 axial	1.78
3	H20-S1-C2-C3 29°; C5-C6-C7-N8 162°; C7-N8-C9-C10 160°; S1 on C2 equatorial; C7 on C6 axial	2.77
4	H20-S1-C2-C3 -63°; C5-C6-C7-N8 148°; C7-N8-C9-C10 163°; S1 on C2 equatorial; C7 on C6 axial	2.99
5	H20-S1-C2-C3 178°; C5-C6-C7-N8 146°; C7-N8-C9-C10 -88°; hydrogen bond N19-H···O18 2.28 Å	4.50

## S[C@H]1CCC[C@H](/C=N\[C@@H]2CCO[C@H]3CCC[C@H]3O2)N1

conformer	shape	energy above the lowest (kcal/mol)
1	H20-S1-C2-C3 -46°; C5-C6-C7-N8 152°; C7-N8-C9-C10 -99°; S1 on C2 axial; C7 on C6 equatorial	0.00
2	H20-S1-C2-C3 69°; C5-C6-C7-N8 138°; C7-N8-C9-C10 -92°; S1 on C2 axial; C7 on C6 equatorial	0.49
3	H20-S1-C2-C3 163°; C5-C6-C7-N8 75°; C7-N8-C9-C10 164°; S1 on C2 axial; C7 on C6 equatorial	1.04
4	H20-S1-C2-C3 -52°; C5-C6-C7-N8 -79°; C7-N8-C9-C10 -103°; S1 on C2 axial; C7 on C6 equatorial	1.46
5	H20-S1-C2-C3 71°; C5-C6-C7-N8 -79°; C7-N8-C9-C10 -104°; S1 on C2 axial; C7 on C6 equatorial	2.12

## CC(=O)c1sncc1/C(=C/c1nnc(C)s1)Oc1ncncn1

conformer	shape	energy above the lowest (kcal/mol)
1	C1-C2-C4-S5 166°; C7-C8-C9-C10 -52°; C9-C10-C11-N12 -179°; C8-C9-O17-C18 -62°; C9-O17-C18-N19 -13°	0.00
2	C1-C2-C4-S5 -17°; C7-C8-C9-C10 -55°; C9-C10-C11-N12 -177°; C8-C9-O17-C18 -67°; C9-O17-C18-N19 -6°	1.49
3	C1-C2-C4-S5 125°; C7-C8-C9-C10 144°; C9-C10-C11-N12 -21°; C8-C9-O17-C18 -94°; C9-O17-C18-N19 4°	2.60
4	C1-C2-C4-S5 168°; C7-C8-C9-C10 -52°; C9-C10-C11-N12 -13°; C8-C9-O17-C18 -95°; C9-O17-C18-N19 5°	2.67

## CC(=O)c1sncc1/C(=C\c1nnc(C)s1)Oc1ncncn1

conformer	shape	energy above the lowest (kcal/mol)
1	C1-C2-C4-S5 -32°; C7-C8-C9-C10 136°; C9-C10-C11-N12 -17°; C8-C9-O17-C18 -65°; C9-O17-C18-N19 -11°	0.00
2	C1-C2-C4-S5 165°; C7-C8-C9-C10 -68°; C9-C10-C11-N12 -26°; C8-C9-O17-C18 -59°; C9-O17-C18-N19 164°	0.22
3	C1-C2-C4-S5 -153°; C7-C8-C9-C10 101°; C9-C10-C11-N12 6°; C8-C9-O17-C18 -61°; C9-O17-C18-N19 -17°	0.29

## C=C[C@H]1CCC[C@@H](C(=O)N=[N+]=[N-])C1

conformer	shape	energy above the lowest (kcal/mol)
1	C1-C2-C3-C4 118°; C6-C7-C8-O9 22°; C7-C8-N10-N11 -177°; C2 on C3 equatorial; C8 on C7 equatorial	0.00
2	C1-C2-C3-C4 118°; C6-C7-C8-O9 99°; C7-C8-N10-N11 177°; C2 on C3 equatorial; C8 on C7 equatorial	0.03
3	C1-C2-C3-C4 -121°; C6-C7-C8-O9 103°; C7-C8-N10-N11 177°; C2 on C3 equatorial; C8 on C7 equatorial	0.27
4	C1-C2-C3-C4 -122°; C6-C7-C8-O9 22°; C7-C8-N10-N11 -177°; C2 on C3 equatorial; C8 on C7 equatorial	0.36
5	C1-C2-C3-C4 119°; C6-C7-C8-O9 -117°; C7-C8-N10-N11 -180°; C2 on C3 equatorial; C8 on C7 equatorial	0.52